Calculated enthalpies of homolysis (isolated molecules, 298.15 K, ±0.6 kcal/mol)

O=c1cc(-c2ccccc2)[nH]c(=O)[nH]1

bond,radicals formed,enthalpy of homolysis (kcal/mol)
N-H,O=C1C=C(c2ccccc2)NC(=O)[N]1 + [H],121.5
C-C,O=c1c[c][nH]c(=O)[nH]1 + [c]1ccccc1,120.2
C-H,O=c1[c]c(-c2ccccc2)[nH]c(=O)[nH]1 + [H],119.3
C-H,O=c1cc(-c2cc[c]cc2)[nH]c(=O)[nH]1 + [H],113.3
C-H,O=c1cc(-c2c[c]ccc2)[nH]c(=O)[nH]1 + [H],113.2
C-H,O=c1cc(-c2[c]cccc2)[nH]c(=O)[nH]1 + [H],112.1
N-H,O=C1C=C(c2ccccc2)[N]C(=O)N1 + [H],100.2

NC(=O)c1ncccc1C=O

bond,radicals formed,enthalpy of homolysis (kcal/mol)
N-H,[NH]C(=O)c1ncccc1C=O + [H],116.3
C-H,NC(=O)c1ncc[c]c1C=O + [H],114.8
C-H,NC(=O)c1nc[c]cc1C=O + [H],113.9
C-H,NC(=O)c1n[c]ccc1C=O + [H],108.3
C-N,[NH2] + O=[C]c1ncccc1C=O,104.5
C-C,NC(=O)c1[c]cccn1 + [CH]=O,97.5
C-C,N[C]=O + O=Cc1[c]nccc1,96.6
C-H,NC(=O)c1ncccc1[C]=O + [H],90.0

Nc1ccc(CC(N)O)cc1

bond,radicals formed,enthalpy of homolysis (kcal/mol)
C-H,Nc1[c]cc(CC(N)O)cc1 + [H],113.1
C-H,Nc1c[c]c(CC(N)O)cc1 + [H],112.6
O-H,Nc1ccc(CC(N)[O])cc1 + [H],106.6
C-C,Nc1cc[c]cc1 + [CH2]C(N)O,105.9
C-N,[NH2] + NC(O)Cc1cc[c]cc1,104.3
N-H,[NH]C(O)Cc1ccc(N)cc1 + [H],101.8
C-O,N[CH]Cc1ccc(N)cc1 + [OH],95.3
C-H,N[C](O)Cc1ccc(N)cc1 + [H],94.1
N-H,[NH]c1ccc(CC(N)O)cc1 + [H],90.9
C-H,Nc1ccc([CH]C(N)O)cc1 + [H],89.7
C-N,Nc1ccc(C[CH]O)cc1 + [NH2],89.3
C-C,[CH2]c1ccc(N)cc1 + N[CH]O,75.4

CN(C)CNc1cccc(Cl)c1

bond,radicals formed,enthalpy of homolysis (kcal/mol)
C-H,CN(C)CNc1cc[c]c(Cl)c1 + [H],115.4
C-H,CN(C)CNc1[c]c(Cl)ccc1 + [H],114.2
C-H,CN(C)CNc1[c]ccc(Cl)c1 + [H],113.3
C-H,CN(C)CNc1c[c]cc(Cl)c1 + [H],112.6
C-N,CN(C)C[NH] + Clc1c[c]ccc1,101.4
C-Cl,CN(C)CNc1c[c]ccc1 + [Cl],96.8
C-H,[CH2]N(C)CNc1cccc(Cl)c1 + [H],92.4
C-H,CN(C)[CH]Nc1cccc(Cl)c1 + [H],90.4
N-H,CN(C)C[N]c1cccc(Cl)c1 + [H],89.4
C-N,[CH3] + C[N]CNc1cccc(Cl)c1,79.6
C-N,C[N]C + [CH2]Nc1cccc(Cl)c1,73.4
C-N,[CH2]N(C)C + [NH]c1cccc(Cl)c1,68.5

CSc1ccc(-c2ccccc2)cc1

bond,radicals formed,enthalpy of homolysis (kcal/mol)
C-C,CSc1cc[c]cc1 + [c]1ccccc1,117.8
C-H,CSc1ccc(-c2c[c]ccc2)cc1 + [H],112.6
C-H,CSc1c[c]c(-c2ccccc2)cc1 + [H],112.3
C-H,CSc1ccc(-c2cc[c]cc2)cc1 + [H],112.0
C-H,CSc1ccc(-c2[c]cccc2)cc1 + [H],111.5
C-H,CSc1[c]cc(-c2ccccc2)cc1 + [H],111.1
C-H,[CH2]Sc1ccc(-c2ccccc2)cc1 + [H],92.9
C-S,C[S] + [c]1ccc(-c2ccccc2)cc1,85.7
C-S,[CH3] + [S]c1ccc(-c2ccccc2)cc1,65.5

CCC(CC(C)C)C(=O)NCc1ccccc1

bond,radicals formed,enthalpy of homolysis (kcal/mol)
C-H,CCC(CC(C)C)C(=O)NCc1cc[c]cc1 + [H],112.8
C-H,CCC(CC(C)C)C(=O)NCc1c[c]ccc1 + [H],112.5
C-H,CCC(CC(C)C)C(=O)NCc1[c]cccc1 + [H],112.3
N-H,CCC(CC(C)C)C(=O)[N]Cc1ccccc1 + [H],108.2
C-H,[CH2]C(C)CC(CC)C(=O)NCc1ccccc1 + [H],101.6
C-H,[CH2]CC(CC(C)C)C(=O)NCc1ccccc1 + [H],101.5
C-H,CCC([CH]C(C)C)C(=O)NCc1ccccc1 + [H],100.4
C-N,CCC([C]=O)CC(C)C + [NH]Cc1ccccc1,99.2
C-H,C[CH]C(CC(C)C)C(=O)NCc1ccccc1 + [H],99.2
C-H,CCC(C[C](C)C)C(=O)NCc1ccccc1 + [H],96.9
C-C,[CH2]NC(=O)C(CC)CC(C)C + [c]1ccccc1,96.7
C-H,CC[C](CC(C)C)C(=O)NCc1ccccc1 + [H],92.8
C-C,[CH3] + [CH2]C(CC(C)C)C(=O)NCc1ccccc1,91.1
C-C,[CH2]C(CC)C(=O)NCc1ccccc1 + C[CH]C,88.7
C-C,CC[CH]CC(C)C + O=[C]NCc1ccccc1,88.3
C-C,C[CH]CC(CC)C(=O)NCc1ccccc1 + [CH3],88.2
C-N,CCC(CC(C)C)C([NH])=O + [CH2]c1ccccc1,87.2
C-H,CCC(CC(C)C)C(=O)N[CH]c1ccccc1 + [H],85.8
C-C,CC[CH]C(=O)NCc1ccccc1 + [CH2]C(C)C,84.6
C-C,[CH2]C + CC(C)C[CH]C(=O)NCc1ccccc1,83.4

O=[N+]([O-])c1ccccc1CO

bond,radicals formed,enthalpy of homolysis (kcal/mol)
C-H,O=[N+]([O-])c1[c]cccc1CO + [H],115.2
C-H,O=[N+]([O-])c1c[c]ccc1CO + [H],113.8
C-H,O=[N+]([O-])c1ccc[c]c1CO + [H],113.5
C-H,O=[N+]([O-])c1cc[c]cc1CO + [H],113.3
O-H,[O]Cc1ccccc1[N+](=O)[O-] + [H],105.9
C-C,O=[N+]([O-])c1[c]cccc1 + [CH2]O,101.1
C-O,[CH2]c1ccccc1[N+](=O)[O-] + [OH],83.5
C-H,O=[N+]([O-])c1ccccc1[CH]O + [H],81.0
C-N,O=[N+][O-] + OCc1[c]cccc1,72.8

CC(=O)CC=CC=Nc1ccc(N)cc1

bond,radicals formed,enthalpy of homolysis (kcal/mol)
C-H,CC(=O)CC=CC=Nc1c[c]c(N)cc1 + [H],112.8
C-H,CC(=O)CC=CC=Nc1[c]cc(N)cc1 + [H],112.3
C-H,CC(=O)CC=[C]C=Nc1ccc(N)cc1 + [H],112.0
C-H,CC(=O)C[C]=CC=Nc1ccc(N)cc1 + [H],110.0
C-C,[CH]=CCC(C)=O + [CH]=Nc1ccc(N)cc1,105.6
C-N,CC(=O)CC=CC=Nc1cc[c]cc1 + [NH2],104.1
C-H,CC(=O)CC=C[C]=Nc1ccc(N)cc1 + [H],97.9
C-C,[CH2]C(C)=O + [CH]=CC=Nc1ccc(N)cc1,96.9
C-H,[CH2]C(=O)CC=CC=Nc1ccc(N)cc1 + [H],96.4
C-N,CC(=O)CC=CC=[N] + Nc1cc[c]cc1,93.3
N-H,CC(=O)CC=CC=Nc1ccc([NH])cc1 + [H],88.5
C-C,[CH3] + Nc1ccc(N=CC=CC[C]=O)cc1,84.6
C-H,CC(=O)[CH]C=CC=Nc1ccc(N)cc1 + [H],75.6
C-C,C[C]=O + [CH2]C=CC=Nc1ccc(N)cc1,62.7